# Hydrolysis of the C(=O)-O bond with O by substituent, computed (isolated molecules, 298.15 K, ±3 kJ/mol)

{"substituent": "methylsulfonyl", "molecule": "COc1cccc(C(=O)OCS(C)(=O)=O)c1", "product": "COc1cccc(C(=O)O)c1 + CS(=O)(=O)CO", "reaction_enthalpy_kj_per_mol": -0.2}
{"substituent": "nitro", "molecule": "COc1cccc(C(=O)OC[N+](=O)[O-])c1", "product": "COc1cccc(C(=O)O)c1 + O=[N+]([O-])CO", "reaction_enthalpy_kj_per_mol": 0.1}
{"substituent": "formyl", "molecule": "COc1cccc(C(=O)OCC=O)c1", "product": "COc1cccc(C(=O)O)c1 + O=CCO", "reaction_enthalpy_kj_per_mol": 2.3}
{"substituent": "chloro", "molecule": "COc1cccc(C(=O)OCCl)c1", "product": "COc1cccc(C(=O)O)c1 + OCCl", "reaction_enthalpy_kj_per_mol": 3.0}
{"substituent": "methoxy", "molecule": "COCOC(=O)c1cccc(OC)c1", "product": "COCO + COc1cccc(C(=O)O)c1", "reaction_enthalpy_kj_per_mol": 3.4}
{"substituent": "bromo", "molecule": "COc1cccc(C(=O)OCBr)c1", "product": "COc1cccc(C(=O)O)c1 + OCBr", "reaction_enthalpy_kj_per_mol": 3.6}
{"substituent": "carboxy", "molecule": "COc1cccc(C(=O)OCC(=O)O)c1", "product": "COc1cccc(C(=O)O)c1 + O=C(O)CO", "reaction_enthalpy_kj_per_mol": 4.7}
{"substituent": "carbamoyl", "molecule": "COc1cccc(C(=O)OCC(N)=O)c1", "product": "COc1cccc(C(=O)O)c1 + NC(=O)CO", "reaction_enthalpy_kj_per_mol": 5.9}
{"substituent": "trifluoromethyl", "molecule": "COc1cccc(C(=O)OCC(F)(F)F)c1", "product": "COc1cccc(C(=O)O)c1 + OCC(F)(F)F", "reaction_enthalpy_kj_per_mol": 8.4}
{"substituent": "methylthio", "molecule": "COc1cccc(C(=O)OCSC)c1", "product": "COc1cccc(C(=O)O)c1 + CSCO", "reaction_enthalpy_kj_per_mol": 8.6}
{"substituent": "ethynyl", "molecule": "C#CCOC(=O)c1cccc(OC)c1", "product": "C#CCO + COc1cccc(C(=O)O)c1", "reaction_enthalpy_kj_per_mol": 13.6}
{"substituent": "hydroxy", "molecule": "COc1cccc(C(=O)OCO)c1", "product": "COc1cccc(C(=O)O)c1 + OCO", "reaction_enthalpy_kj_per_mol": 14.8}
{"substituent": "vinyl", "molecule": "C=CCOC(=O)c1cccc(OC)c1", "product": "C=CCO + COc1cccc(C(=O)O)c1", "reaction_enthalpy_kj_per_mol": 16.2}
{"substituent": "amino", "molecule": "COc1cccc(C(=O)OCN)c1", "product": "COc1cccc(C(=O)O)c1 + NCO", "reaction_enthalpy_kj_per_mol": 16.7}
{"substituent": "phenyl", "molecule": "COc1cccc(C(=O)OCc2ccccc2)c1", "product": "COc1cccc(C(=O)O)c1 + OCc1ccccc1", "reaction_enthalpy_kj_per_mol": 18.3}
{"substituent": "dimethylamino", "molecule": "COc1cccc(C(=O)OCN(C)C)c1", "product": "CN(C)CO + COc1cccc(C(=O)O)c1", "reaction_enthalpy_kj_per_mol": 19.5}
{"substituent": "methyl", "molecule": "CCOC(=O)c1cccc(OC)c1", "product": "CCO + COc1cccc(C(=O)O)c1", "reaction_enthalpy_kj_per_mol": 20.4}
{"substituent": "H", "molecule": "COC(=O)c1cccc(OC)c1", "product": "CO + COc1cccc(C(=O)O)c1", "reaction_enthalpy_kj_per_mol": 20.6}
{"substituent": "isopropyl", "molecule": "COc1cccc(C(=O)OCC(C)C)c1", "product": "CC(C)CO + COc1cccc(C(=O)O)c1", "reaction_enthalpy_kj_per_mol": 20.9}
{"substituent": "ethyl", "molecule": "CCCOC(=O)c1cccc(OC)c1", "product": "CCCO + COc1cccc(C(=O)O)c1", "reaction_enthalpy_kj_per_mol": 21.1}